Dissociation curves of N=CC1CC1 and formamide, NC=O, N···H, calculated (isolated molecules, molecules kept rigid in the shapes that they have in contact, zero with the same shapes far apart, ±0.004 eV)

distance (Å)	interaction energy (eV)
1.64	-0.182
1.84	-0.348
2.04	-0.384
2.24	-0.362
2.44	-0.318
2.74	-0.243
3.04	-0.179
3.54	-0.104
4.04	-0.060
5.04	-0.020
6.04	-0.006
8.04	0.000